Electron affinities of radicals, computed (isolated molecules, 298.15 K, machine-learned potential, ±0.6 kcal/mol):

radical	anion	electron affinity (kcal/mol)
CC(CS(C)=O)OC(=O)C[CH]C(=O)O	CC(CS(C)=O)OC(=O)C[CH-]C(=O)O	51.8
[CH2]S(=O)(=O)CC(C)OC(=O)C[Si](C)(C)C	[CH2-]S(=O)(=O)CC(C)OC(=O)C[Si](C)(C)C	54.0
CC([CH]S(C)(=O)=O)OC(=O)C[Si](C)(C)C	CC([CH-]S(C)(=O)=O)OC(=O)C[Si](C)(C)C	56.0
CC([CH]S(C)=O)OC(=O)CB(O)O	CC([CH-]S(C)=O)OC(=O)CB(O)O	57.9
[CH2]S(=O)CC(C)OC(=O)CB(O)O	[CH2-]S(=O)CC(C)OC(=O)CB(O)O	58.3
[CH2]S(=O)CC(C)OC(=O)CCC(=O)O	[CH2-]S(=O)CC(C)OC(=O)CCC(=O)O	58.5
[CH2]S(=O)(=O)CC(C)OC(=O)Cc1ccc(F)cc1	[CH2-]S(=O)(=O)CC(C)OC(=O)Cc1ccc(F)cc1	59.3
CC([CH]S(C)=O)OC(=O)CCC(=O)O	CC([CH-]S(C)=O)OC(=O)CCC(=O)O	59.4
CC(CS(C)(=O)=O)OC(=O)[CH]c1ccc(F)cc1	CC(CS(C)(=O)=O)OC(=O)[CH-]c1ccc(F)cc1	59.5
CC([CH]S(C)(=O)=O)OC(=O)Cc1ccc(F)cc1	CC([CH-]S(C)(=O)=O)OC(=O)Cc1ccc(F)cc1	62.5
CC(CS(C)(=O)=O)OC(=O)[CH][Si](C)(C)C	CC(CS(C)(=O)=O)OC(=O)[CH-][Si](C)(C)C	62.5
CC(CS(C)=O)OC(=O)[CH]CC(=O)O	CC(CS(C)=O)OC(=O)[CH-]CC(=O)O	64.0
CC(CS(C)=O)OC(=O)[CH]B(O)O	CC(CS(C)=O)OC(=O)[CH-]B(O)O	66.8
CC(CS(C)=O)OC(=O)CB([O])O	CC(CS(C)=O)OC(=O)CB([O-])O	81.0
CC(CS(C)=O)OC(=O)CCC([O])=O	CC(CS(C)=O)OC(=O)CCC(=O)[O-]	94.3